**Calculated geometry and vibrations (gas phase, Å, at the energy minimum)**

**N#CCN(C#N)C(=O)O, C4H3N3O2**

12
C4H3N3O2
C 0.15 2.05 0.48
H -1.57 1.33 -0.50
N 0.25 -0.27 -2.80
N 0.91 2.89 0.68
H -1.31 0.70 1.14
O 0.12 -1.09 1.74
C 0.07 -0.27 -1.65
N -0.19 -0.21 -0.34
H 1.20 -2.78 0.58
C 0.28 -1.17 0.56
C -0.82 0.98 0.21
O 0.90 -2.15 -0.09

Frequencies (harmonic, cm-1): 31, 76, 95, 161, 238, 286, 338, 448, 483, 524, 547, 556, 662, 771, 798, 932, 956, 1147, 1198, 1272, 1364, 1395, 1451, 1469, 1836, 2304, 2308, 3101, 3160, 3804
Zero-point energy: 201.6 kJ/mol
Entropy at 298.15 K (vibrations below 60 cm^-1 counted as 60): 388.8 J/(mol K)
Rotational constants (GHz): 2.123, 1.475, 0.993

**C#CCC=C=CBr, C6H5Br**

12
C6H5Br
H 0.30 0.08 -3.28
H 0.94 -0.20 1.80
C -2.21 -0.62 2.13
C 0.21 -0.41 1.02
C 0.24 0.70 -0.00
C 0.97 0.33 -2.48
H 0.49 -1.35 0.55
Br 2.78 0.50 -3.02
H -3.17 -0.70 2.57
C -1.11 -0.54 1.63
H -0.05 1.69 0.33
C 0.61 0.52 -1.24

Frequencies (harmonic, cm-1): 39, 69, 116, 212, 267, 323, 425, 506, 530, 648, 660, 681, 711, 855, 923, 958, 1037, 1141, 1217, 1239, 1314, 1421, 1475, 2022, 2179, 3047, 3104, 3160, 3222, 3465
Zero-point energy: 221.1 kJ/mol
Entropy at 298.15 K (vibrations below 60 cm^-1 counted as 60): 381.5 J/(mol K)
Rotational constants (GHz): 11.282, 0.474, 0.467

**NNc1nnc(Br)o1, C2H3BrN4O**

11
C2H3BrN4O
H -2.59 0.44 -0.63
Br 3.91 0.20 0.08
N 0.08 1.04 0.60
N -1.00 -0.72 -0.61
N -2.27 -0.37 -0.10
H -2.16 -0.06 0.86
N 1.44 1.34 0.80
C 2.09 0.41 0.20
O 1.30 -0.52 -0.41
H -0.88 -1.71 -0.69
C 0.07 -0.05 -0.11

Frequencies (harmonic, cm-1): 91, 157, 195, 233, 270, 361, 368, 530, 576, 651, 742, 805, 960, 964, 996, 1081, 1172, 1215, 1339, 1376, 1523, 1550, 1669, 1709, 3469, 3563, 3612
Zero-point energy: 186.5 kJ/mol
Entropy at 298.15 K (vibrations below 60 cm^-1 counted as 60): 365.3 J/(mol K)
Rotational constants (GHz): 6.684, 0.610, 0.561

**CCO[C@H]1C[C@H]2C[C@H](CNc3cccs3)COCC[C@H]21, C16H25NO2S**

45
C16H25NO2S
C -1.69 -5.73 0.96
H -2.18 -1.91 0.09
H -0.46 5.53 0.16
H 1.91 5.86 -1.75
C -0.05 -1.59 -0.04
H 0.55 -0.19 -1.54
H -0.39 4.93 -1.50
H 0.69 1.54 1.72
H -1.46 -1.31 1.58
H 1.86 6.44 -0.09
C 2.79 0.26 0.61
H -2.36 -6.41 -2.27
H 0.77 7.13 -1.30
S -1.83 -4.30 -1.17
H 0.87 -0.70 1.70
C -0.53 0.94 -0.08
H 1.34 -2.38 1.40
H -1.35 0.81 0.62
H -2.20 -7.67 0.03
H -1.57 -3.41 2.24
C 0.65 1.67 0.64
H 2.01 1.40 -1.03
N -1.20 -3.33 1.31
C -0.77 2.23 -0.90
C -2.04 -6.61 -0.10
H -1.55 -6.03 1.98
C -0.30 -0.33 -0.87
C 1.12 -1.42 0.92
H -0.70 3.36 0.96
O 0.89 4.01 -0.17
H 2.64 2.35 0.29
H 2.84 0.32 1.70
O 2.28 -1.00 0.22
H -1.17 -0.50 -1.51
H -0.18 2.21 -1.83
C -1.54 -4.43 0.54
C -2.14 -5.99 -1.31
C 1.25 6.22 -0.96
C 0.22 5.17 -0.62
H 0.19 -2.40 -0.72
H -1.79 2.52 -1.13
C -0.00 3.00 0.19
C 2.04 1.46 0.06
H 3.82 0.28 0.23
C -1.30 -2.00 0.74

Frequencies (harmonic, cm-1): 13, 18, 31, 54, 73, 79, 83, 126, 146, 155, 199, 218, 227, 246, 257, 263, 297, 304, 346, 375, 397, 401, 430, 463, 494, 503, 513, 529, 551, 563, 602, 646, 669, 686, 700, 756, 768, 789, 813, 825, 836, 861, 876, 885, 901, 907, 925, 952, 961, 987, 1014, 1027, 1046, 1061, 1063, 1080, 1093, 1098, 1109, 1119, 1146, 1150, 1165, 1177, 1188, 1192, 1200, 1220, 1229, 1242, 1254, 1269, 1276, 1283, 1292, 1307, 1312, 1317, 1326, 1339, 1347, 1350, 1371, 1377, 1383, 1404, 1408, 1408, 1416, 1419, 1426, 1446, 1471, 1474, 1490, 1492, 1496, 1499, 1502, 1509, 1515, 1520, 1533, 1588, 2980, 2983, 2986, 2989, 3016, 3020, 3021, 3034, 3040, 3044, 3049, 3051, 3053, 3072, 3078, 3084, 3089, 3092, 3118, 3130, 3135, 3208, 3222, 3263, 3605
Zero-point energy: 1031.8 kJ/mol
Entropy at 298.15 K (vibrations below 60 cm^-1 counted as 60): 606.5 J/(mol K)
Rotational constants (GHz): 0.867, 0.114, 0.108

**CCNC(=O)[C@H](N)C(C)C, C7H16N2O**

26
C7H16N2O
H 1.50 1.03 -0.95
C -0.22 -0.45 -3.19
H -1.05 -0.21 -3.86
N 1.71 0.04 -0.86
H 2.25 -0.22 -1.67
H 0.16 1.71 3.23
O -1.16 -1.26 0.89
H -0.64 0.73 4.46
N 0.81 -0.39 1.59
H 1.70 -0.07 1.27
H -1.96 1.37 -2.08
H 1.38 -0.46 3.57
H 0.75 -1.77 -1.05
C 0.48 -0.74 -0.79
H 0.10 -1.47 -3.41
C -0.05 -0.82 0.64
H 0.60 0.23 -3.44
C -0.65 -0.30 -1.74
H -0.33 1.85 -1.64
H -1.30 0.81 2.82
C -1.12 1.12 -1.44
H -1.48 -0.98 -1.54
C -0.38 0.79 3.40
H -0.11 -1.33 3.19
H -1.43 1.22 -0.40
C 0.45 -0.42 3.00

Frequencies (harmonic, cm-1): 37, 52, 86, 93, 165, 210, 231, 236, 250, 273, 299, 312, 335, 410, 437, 505, 557, 599, 655, 745, 799, 820, 895, 901, 926, 932, 976, 1005, 1047, 1090, 1114, 1142, 1170, 1185, 1209, 1223, 1260, 1298, 1344, 1356, 1374, 1396, 1407, 1413, 1416, 1424, 1485, 1492, 1499, 1504, 1512, 1515, 1517, 1562, 1661, 1731, 3024, 3026, 3042, 3042, 3064, 3072, 3094, 3102, 3108, 3110, 3118, 3122, 3136, 3507, 3598, 3612
Zero-point energy: 615.3 kJ/mol
Entropy at 298.15 K (vibrations below 60 cm^-1 counted as 60): 453.9 J/(mol K)
Rotational constants (GHz): 2.448, 0.724, 0.683